Vibrations, calculated (isolated molecules, harmonic):

**CC(=O)Oc1cccc(OCS(C)(=O)=O)c1, C10H12O5S**

Frequencies (harmonic, cm-1): 26, 36, 43, 50, 76, 90, 95, 168, 176, 200, 250, 269, 276, 320, 330, 347, 418, 452, 462, 494, 534, 541, 557, 587, 613, 682, 694, 699, 752, 789, 798, 864, 893, 919, 944, 968, 972, 985, 1010, 1020, 1037, 1070, 1091, 1106, 1166, 1175, 1195, 1248, 1263, 1297, 1316, 1338, 1354, 1356, 1385, 1409, 1456, 1465, 1468, 1481, 1485, 1488, 1529, 1649, 1656, 1822, 3056, 3064, 3067, 3131, 3145, 3171, 3181, 3184, 3197, 3213, 3221, 3240
Zero-point energy: 5.801 eV
Entropy at 298.15 K (vibrations below 60 cm^-1 counted as 60): 540.9 J/(mol K)
Rotational constants (GHz): 0.704, 0.304, 0.234

**CC(=O)Oc1cccc(OCc2ccccc2)c1, C15H14O3**

Frequencies (harmonic, cm-1): 20, 26, 33, 40, 64, 86, 96, 158, 186, 248, 270, 274, 326, 348, 408, 411, 458, 466, 504, 535, 551, 585, 610, 625, 639, 681, 696, 708, 739, 757, 793, 817, 854, 863, 887, 917, 926, 967, 983, 991, 1007, 1016, 1018, 1033, 1046, 1051, 1070, 1077, 1096, 1110, 1167, 1173, 1190, 1197, 1230, 1252, 1284, 1301, 1313, 1330, 1352, 1360, 1406, 1409, 1479, 1480, 1487, 1489, 1507, 1530, 1533, 1635, 1644, 1655, 1658, 1819, 3033, 3068, 3098, 3143, 3165, 3183, 3184, 3191, 3194, 3200, 3209, 3212, 3220, 3243
Zero-point energy: 6.962 eV
Entropy at 298.15 K (vibrations below 60 cm^-1 counted as 60): 537.4 J/(mol K)
Rotational constants (GHz): 0.541, 0.308, 0.233

**CC(=O)c1cccc(OCC#N)c1, C10H9NO2**

Frequencies (harmonic, cm-1): 37, 51, 62, 147, 159, 164, 184, 264, 269, 349, 367, 419, 425, 467, 514, 548, 594, 628, 644, 699, 709, 802, 871, 898, 916, 918, 988, 995, 1014, 1047, 1050, 1091, 1099, 1122, 1183, 1242, 1299, 1302, 1323, 1362, 1394, 1402, 1478, 1479, 1488, 1499, 1524, 1643, 1648, 1747, 2297, 3049, 3061, 3121, 3140, 3168, 3195, 3210, 3217, 3219
Zero-point energy: 4.600 eV
Entropy at 298.15 K (vibrations below 60 cm^-1 counted as 60): 455.6 J/(mol K)
Rotational constants (GHz): 1.163, 0.581, 0.422

**CC(=O)c1cccc(OCC(=O)O)c1, C10H10O4**

Frequencies (harmonic, cm-1): 36, 41, 51, 66, 150, 164, 169, 199, 284, 296, 354, 377, 424, 468, 503, 516, 528, 574, 596, 637, 649, 674, 699, 715, 801, 870, 883, 899, 914, 989, 993, 1014, 1047, 1055, 1096, 1113, 1128, 1163, 1183, 1249, 1297, 1305, 1319, 1334, 1368, 1394, 1434, 1476, 1478, 1488, 1492, 1525, 1642, 1648, 1743, 1846, 3049, 3057, 3121, 3124, 3167, 3193, 3209, 3216, 3217, 3774
Zero-point energy: 5.051 eV
Entropy at 298.15 K (vibrations below 60 cm^-1 counted as 60): 477.4 J/(mol K)
Rotational constants (GHz): 1.021, 0.475, 0.354

**CC(=O)c1cccc(OCC=O)c1, C10H10O3**

Frequencies (harmonic, cm-1): 35, 52, 68, 85, 120, 156, 168, 200, 242, 283, 354, 393, 426, 475, 516, 572, 592, 606, 639, 700, 723, 763, 802, 901, 904, 914, 994, 995, 1013, 1047, 1075, 1094, 1101, 1110, 1122, 1182, 1254, 1259, 1303, 1316, 1360, 1365, 1394, 1417, 1478, 1479, 1488, 1488, 1526, 1642, 1648, 1744, 1794, 2962, 3023, 3049, 3074, 3121, 3167, 3193, 3208, 3216, 3224
Zero-point energy: 4.874 eV
Entropy at 298.15 K (vibrations below 60 cm^-1 counted as 60): 470.0 J/(mol K)
Rotational constants (GHz): 1.457, 0.406, 0.319

**CC(=O)c1cccc(OCCl)c1, C9H9ClO2**

Frequencies (harmonic, cm-1): 40, 56, 73, 147, 171, 173, 214, 287, 342, 369, 425, 467, 496, 521, 577, 597, 638, 699, 707, 726, 802, 873, 906, 917, 986, 994, 1015, 1028, 1047, 1096, 1105, 1124, 1182, 1232, 1290, 1296, 1320, 1352, 1377, 1393, 1477, 1479, 1488, 1512, 1524, 1642, 1647, 1746, 3049, 3093, 3121, 3168, 3190, 3194, 3209, 3217, 3224
Zero-point energy: 4.404 eV
Entropy at 298.15 K (vibrations below 60 cm^-1 counted as 60): 443.8 J/(mol K)
Rotational constants (GHz): 1.208, 0.534, 0.391